Bond strengths, computed (isolated molecules, 298.15 K, some bonds left out, ±0.02 eV):

OCCC1C=N1:

bond: radicals formed; bond dissociation enthalpy (eV)
C-O: [OH] + [CH2]CC1C=N1; 4.153
C-C: [CH2]CO + [CH]1C=N1; 4.145
O-H: [O]CCC1C=N1 + [H]; 4.611
C-H: O[CH]CC1C=N1 + [H]; 4.085
C-H: OCC[C]1C=N1 + [H]; 4.417
C-H: OCCC1[C]=N1 + [H]; 4.266

Cc1ccc(C2CS2)cc1:

C-C: [CH3] + [c]1ccc(C2CS2)cc1; 4.487
C-C: Cc1cc[c]cc1 + [CH]1CS1; 4.535
C-H: [CH2]c1ccc(C2CS2)cc1 + [H]; 3.875
C-H: Cc1[c]cc(C2CS2)cc1 + [H]; 4.881
C-H: Cc1c[c]c(C2CS2)cc1 + [H]; 4.822
C-H: Cc1ccc([C]2CS2)cc1 + [H]; 3.960
C-H: Cc1ccc(C2[CH]S2)cc1 + [H]; 4.306

CC(=O)Nc1cn[nH]c1:

C-C: [CH3] + O=[C]Nc1cn[nH]c1; 3.873
C-N: C[C]=O + [NH]c1cn[nH]c1; 3.614
C-N: CC([NH])=O + [c]1cn[nH]c1; 5.023
C-H: [CH2]C(=O)Nc1cn[nH]c1 + [H]; 4.241
N-H: CC(=O)[N]c1cn[nH]c1 + [H]; 4.067
C-H: CC(=O)Nc1[c]n[nH]c1 + [H]; 5.098
N-H: CC(=O)NC1=C[N]N=C1 + [H]; 4.343
C-H: CC(=O)Nc1[c][nH]nc1 + [H]; 5.243

CC(=O)Nc1cc(C#N)cc(N)n1:

C-C: [CH3] + N#Cc1cc(N)nc(N[C]=O)c1; 3.861
C-N: C[C]=O + N#Cc1cc([NH])nc(N)c1; 3.765
C-N: CC([NH])=O + N#Cc1c[c]nc(N)c1; 4.826
C-C: CC(=O)Nc1c[c]cc(N)n1 + [C]#N; 5.720
C-N: CC(=O)Nc1cc(C#N)c[c]n1 + [NH2]; 4.634
C-H: [CH2]C(=O)Nc1cc(C#N)cc(N)n1 + [H]; 4.246
N-H: CC(=O)[N]c1cc(C#N)cc(N)n1 + [H]; 4.408
C-H: CC(=O)Nc1[c]c(C#N)cc(N)n1 + [H]; 5.069
C-H: CC(=O)Nc1cc(C#N)[c]c(N)n1 + [H]; 5.029
N-H: CC(=O)Nc1cc(C#N)cc([NH])n1 + [H]; 4.185